Calculated isomers (gas phase, 298.15 K)

C6H10S (±0.17 kcal/mol)

{"isomer": "S/C=C\\C1CCC1", "delta_h_relative_to_the_lowest_isomer_listed_kcal_per_mol": 0.0}
{"isomer": "S/C=C/C1CCC1", "delta_h_relative_to_the_lowest_isomer_listed_kcal_per_mol": 0.1}

C6H10O (±0.17 kcal/mol)

{"isomer": "C=C[C@@H]1C[C@@H]1OC", "delta_h_relative_to_the_lowest_isomer_listed_kcal_per_mol": 0.0}
{"isomer": "C=C[C@@H]1C[C@H]1OC", "delta_h_relative_to_the_lowest_isomer_listed_kcal_per_mol": 0.5}

C6H8O5 (±0.5 kcal/mol)

{"isomer": "CC(=O)OC(=O)CCC(=O)O", "delta_h_relative_to_the_lowest_isomer_listed_kcal_per_mol": 0.0}
{"isomer": "O=C[C@@H](O)CC(=O)CC(=O)O", "delta_h_relative_to_the_lowest_isomer_listed_kcal_per_mol": 25.3}
{"isomer": "COC(=O)COC(=O)CC=O", "delta_h_relative_to_the_lowest_isomer_listed_kcal_per_mol": 29.9}

C13H15NO2 (±0.3 kcal/mol)

{"isomer": "O=C(O[C@@H]1C[C@H]2CC[C@H]2N1)c1ccccc1", "delta_h_relative_to_the_lowest_isomer_listed_kcal_per_mol": 0.0}
{"isomer": "O=C(O[C@@H]1C[C@@H]2CC[C@@H]2N1)c1ccccc1", "delta_h_relative_to_the_lowest_isomer_listed_kcal_per_mol": 0.0}
{"isomer": "O=C(O[C@@H]1C[C@H]2CC[C@@H]2N1)c1ccccc1", "delta_h_relative_to_the_lowest_isomer_listed_kcal_per_mol": 24.1}
{"isomer": "O=C(O[C@@H]1C[C@@H]2CC[C@H]2N1)c1ccccc1", "delta_h_relative_to_the_lowest_isomer_listed_kcal_per_mol": 25.3}

C4HClF3NS (±0.5 kcal/mol)

{"isomer": "FC(F)(F)c1csc(Cl)n1", "delta_h_relative_to_the_lowest_isomer_listed_kcal_per_mol": 0.0}
{"isomer": "FC(F)(F)c1nc(Cl)cs1", "delta_h_relative_to_the_lowest_isomer_listed_kcal_per_mol": 1.8}

C14H10N6OS (±0.3 kcal/mol)

{"isomer": "O=C(C/N=C/c1ccc2ncncc2c1)Sc1nccnn1", "delta_h_relative_to_the_lowest_isomer_listed_kcal_per_mol": 0.0}
{"isomer": "O=C(C/N=C\\c1ccc2ncncc2c1)Sc1nccnn1", "delta_h_relative_to_the_lowest_isomer_listed_kcal_per_mol": 6.7}